Conformers (calculated, gas phase, atoms numbered as in the SMILES, hydrogens last, from a machine-learned potential, ±0.1 kcal/mol)

**c1cc2c([nH]1)C[C@H]1CCC[C@@H]21**

conformer,shape,relative energy (kcal/mol)
1,differs in other angles,0.00
2,differs in other angles,0.38

**c1cc2c([nH]1)CC[C@H](C[C@H]1CCC[C@H]3CNCC[C@H]31)C2**

conformer,shape,relative energy (kcal/mol)
1,C7-C8-C9-C10 179°; C8-C9-C10-C11 180°,0.00
2,C7-C8-C9-C10 72°; C8-C9-C10-C11 73°,1.13
3,C7-C8-C9-C10 63°; C8-C9-C10-C11 61°,1.15
4,C7-C8-C9-C10 68°; C8-C9-C10-C11 69°,1.23
5,C7-C8-C9-C10 76°; C8-C9-C10-C11 76°,1.26

**c1cc2c([nH]1)CC[C@H](C[C@H]1CCC[C@H]3CNCC[C@@H]31)C2**

conformer,shape,relative energy (kcal/mol)
1,C7-C8-C9-C10 59°; C8-C9-C10-C11 52°; C9 on C10 equatorial; C15 on C14 equatorial; C18 on C19 equatorial; C13 on C14 equatorial; C10 on C19 equatorial,0.00
2,C7-C8-C9-C10 167°; C8-C9-C10-C11 138°; C9 on C10 equatorial; C15 on C14 equatorial; C18 on C19 equatorial; C13 on C14 equatorial; C10 on C19 equatorial,1.09
3,C7-C8-C9-C10 96°; C8-C9-C10-C11 -63°; C9 on C10 equatorial; C15 on C14 equatorial; C18 on C19 equatorial; C13 on C14 equatorial; C10 on C19 equatorial,1.67
4,C7-C8-C9-C10 137°; C8-C9-C10-C11 56°; C9 on C10 equatorial; C15 on C14 equatorial; C18 on C19 equatorial; C13 on C14 equatorial; C10 on C19 equatorial,2.10
5,C7-C8-C9-C10 -84°; C8-C9-C10-C11 56°; C9 on C10 equatorial; C15 on C14 equatorial; C18 on C19 equatorial; C13 on C14 equatorial; C10 on C19 equatorial,3.29

**c1cc2c([nH]1)CC[C@H](C[C@H]1CCC[C@@H]3CNCC[C@H]31)C2**

conformer,shape,relative energy (kcal/mol)
1,C7-C8-C9-C10 171°; C8-C9-C10-C11 166°,0.00
2,C7-C8-C9-C10 62°; C8-C9-C10-C11 59°,0.53
3,C7-C8-C9-C10 62°; C8-C9-C10-C11 60°,0.98
4,C7-C8-C9-C10 69°; C8-C9-C10-C11 67°,1.23
5,C7-C8-C9-C10 66°; C8-C9-C10-C11 142°,2.04